# Computed conformers (isolated molecules, atoms numbered as in the SMILES, hydrogens last, ±0.4 kJ/mol)

## c1ccc(NCNN[C@@H]2CCCS[C@H]2CCCc2nnc[nH]2)nc1

conformer: shape | relative energy (kJ/mol)
- 1: C3-C4-N5-C6 -171°; C4-N5-C6-N7 55°; N5-C6-N7-N8 49°; C6-N7-N8-C9 148°; N7-N8-C9-C10 57°; hydrogen bond N5-H···N20 2.12 Å | 0.0
- 2: C3-C4-N5-C6 34°; C4-N5-C6-N7 53°; N5-C6-N7-N8 52°; C6-N7-N8-C9 174°; N7-N8-C9-C10 -72°; N8 on C9 equatorial; C15 on C14 equatorial | 0.2
- 3: C3-C4-N5-C6 173°; C4-N5-C6-N7 -64°; N5-C6-N7-N8 -64°; C6-N7-N8-C9 178°; N7-N8-C9-C10 56° | 2.6
- 4: C3-C4-N5-C6 31°; C4-N5-C6-N7 170°; N5-C6-N7-N8 -59°; C6-N7-N8-C9 178°; N7-N8-C9-C10 56°; hydrogen bond N22-H···N23 1.96 Å | 9.3
- 5: C3-C4-N5-C6 158°; C4-N5-C6-N7 89°; N5-C6-N7-N8 174°; C6-N7-N8-C9 130°; N7-N8-C9-C10 -178°; hydrogen bond N22-H···N23 2.09 Å | 13.2

## c1ccc(NCc2cc[nH]n2)cc1

- 1: C3-C4-N5-C6 163°; C4-N5-C6-C7 -165°; N5-C6-C7-C8 -158° | 0.0
- 2: C3-C4-N5-C6 165°; C4-N5-C6-C7 80°; N5-C6-C7-C8 36° | 1.1
- 3: C3-C4-N5-C6 22°; C4-N5-C6-C7 57°; N5-C6-C7-C8 47° | 2.2
- 4: C3-C4-N5-C6 18°; C4-N5-C6-C7 59°; N5-C6-C7-C8 28° | 2.4
- 5: C3-C4-N5-C6 30°; C4-N5-C6-C7 69°; N5-C6-C7-C8 -82° | 3.1